Distorted molecules, calculated positions (Å) and forces (kcal/mol/Å, ±0.2). Atoms in the order of the SMILES, hydrogens last

# O=C(O)C[C@H](CO)Cc1ccncc1

Energy above the relaxed shape: 50.7 kcal/mol

atom x y z Fx Fy Fz
O1 -1.742 -2.393 1.303 -0.6 1.5 0.7
C2 -2.062 -1.431 1.953 5.2 -4.7 -10.8
O3 -3.180 -1.408 2.705 2.5 3.2 0.7
C4 -1.292 -0.145 2.065 -44.0 39.7 19.9
C5 -0.336 0.239 1.039 129.6 -221.5 -0.5
C6 0.799 1.062 1.420 -9.1 39.9 3.6
O7 0.085 2.294 1.431 17.5 41.9 9.7
C8 -0.737 0.161 -0.369 -33.2 40.6 -23.9
C9 0.320 0.038 -1.427 6.3 0.5 8.6
C10 0.866 1.151 -2.058 -0.5 0.8 0.0
C11 1.871 0.974 -3.004 -0.4 -0.6 0.3
N12 2.362 -0.218 -3.352 -0.1 0.0 0.4
C13 1.833 -1.283 -2.743 -0.7 0.1 -0.4
C14 0.827 -1.208 -1.788 -1.5 -0.5 0.8
H15 -3.597 -2.272 2.598 0.9 -0.5 -0.1
H16 -1.986 0.691 1.980 -21.4 -2.4 18.4
H17 -0.897 -0.105 3.083 3.6 1.7 -3.4
H18 0.389 -0.982 1.054 -31.8 58.3 0.5
H19 1.221 0.855 2.408 -5.2 -6.0 -1.6
H20 1.618 1.099 0.697 -4.4 -5.5 -2.6
H21 0.694 2.996 1.666 -2.7 7.2 0.2
H22 -1.504 -0.594 -0.546 2.0 0.0 6.3
H23 -1.207 1.143 -0.422 -12.2 5.3 -27.0
H24 0.512 2.145 -1.820 0.1 -0.2 0.0
H25 2.304 1.829 -3.505 0.0 0.3 0.0
H26 2.234 -2.245 -3.036 -0.1 0.3 0.1
H27 0.437 -2.111 -1.334 0.4 0.3 0.4

Bond to hydrogen, length, relaxed length, force on H away from its neighbour:
O3–H15 0.965 0.965 0.1
C4–H16 1.090 1.090 10.4
C4–H17 1.093 1.093 -1.8
C5–H18 1.420 1.093 -66.4
C6–H19 1.094 1.094 -2.3
C6–H20 1.093 1.093 -1.8
O7–H21 0.959 0.959 3.6
C8–H22 1.091 1.091 -2.4
C8–H23 1.090 1.090 11.3
C10–H24 1.082 1.082 -0.2
C11–H25 1.081 1.081 0.2
C13–H26 1.083 1.083 -0.3
C14–H27 1.083 1.083 -0.2

# CS(=O)(=O)[C@H]1C[C@H]1/C=C\CF

Energy above the relaxed shape: 34.6 kcal/mol

atom x y z Fx Fy Fz
C1 -0.011 1.734 1.561 -147.4 86.1 -56.1
S2 -1.560 0.788 1.365 -9.2 46.8 -44.0
O3 -2.201 1.316 0.133 16.9 -21.7 49.8
O4 -2.297 0.769 2.620 20.7 -6.2 -28.5
C5 -0.893 -0.792 0.989 -25.6 -10.3 -6.5
C6 -1.670 -1.662 -0.007 64.9 45.9 16.1
C7 -0.174 -1.134 -0.326 -82.6 -43.9 69.1
C8 -0.037 -0.159 -1.299 44.7 70.7 -78.9
C9 1.188 0.184 -1.839 -27.7 -14.4 4.9
C10 2.533 -0.441 -1.429 -63.7 9.3 -63.5
F11 3.144 0.505 -0.726 37.4 22.5 35.9
H12 -0.417 2.801 1.704 13.6 -34.8 1.5
H13 0.380 1.414 2.376 74.0 -46.2 114.2
H14 0.471 1.761 0.664 39.1 -12.2 -49.5
H15 -0.552 -1.168 1.937 6.1 -14.9 -0.7
H16 -1.840 -2.642 0.271 1.9 -42.8 10.0
H17 -2.500 -1.203 -0.475 -7.9 16.0 -15.1
H18 0.585 -1.845 -0.161 15.1 -15.8 1.6
H19 -0.957 0.380 -1.595 19.5 -6.3 2.2
H20 1.283 0.971 -2.608 -6.8 -10.4 12.8
H21 2.372 -1.360 -0.925 7.1 -15.0 20.8
H22 3.062 -0.630 -2.362 9.7 -2.2 3.6

Bond to hydrogen, length, relaxed length, force on H away from its neighbour:
C1–H12 1.151 1.088 -36.9
C1–H13 0.959 1.087 142.7
C1–H14 1.019 1.087 61.8
C5–H15 1.075 1.080 6.5
C6–H16 1.033 1.079 43.0
C6–H17 1.058 1.081 19.8
C7–H18 1.053 1.080 21.8
C8–H19 1.107 1.082 -19.9
C9–H20 1.104 1.081 -16.9
C10–H21 1.060 1.087 21.8
C10–H22 1.089 1.088 2.0

# CC#CC[C@H](O)[C@@H](O)[S@@](C)=O

Energy above the relaxed shape: 119.0 kcal/mol

atom x y z Fx Fy Fz
C1 -1.011 -3.635 1.570 44.5 -205.6 60.3
C2 -1.218 -2.355 1.283 -3.8 22.9 2.0
C3 -1.489 -1.238 1.082 -34.2 170.2 -20.9
C4 -1.770 0.320 0.965 -25.1 -52.6 -16.6
C5 -0.488 1.016 0.684 87.9 36.3 -25.7
O6 -0.643 2.425 0.390 -40.3 -14.0 30.4
C7 0.132 0.576 -0.717 72.4 -16.8 19.9
O8 -0.299 1.009 -1.960 -69.9 63.0 77.8
S9 2.006 1.111 -0.498 -25.7 50.3 -56.6
C10 2.503 0.987 -2.391 -361.8 -183.6 54.9
O11 1.786 2.614 -0.430 23.3 -0.6 23.4
H12 -0.230 -4.142 0.837 -36.1 20.3 34.7
H13 -0.593 -3.918 2.726 -20.0 27.7 -70.3
H14 -1.966 -4.314 1.561 36.5 31.4 -7.5
H15 -2.350 0.522 -0.034 6.5 -11.2 51.0
H16 -2.308 0.643 1.918 15.4 -4.0 -36.1
H17 0.421 0.904 1.489 -56.7 -2.9 -37.8
H18 0.227 2.826 0.525 5.9 -0.3 -12.2
H19 0.374 -0.418 -0.785 -7.0 -67.5 0.6
H20 -0.895 1.752 -1.520 30.7 -21.8 -51.0
H21 2.419 -0.225 -2.356 10.6 65.0 -27.6
H22 1.587 1.534 -2.867 49.9 -27.1 15.3
H23 3.311 1.314 -2.374 297.2 120.7 -7.9

Bond to hydrogen, length, relaxed length, force on H away from its neighbour:
C1–H12 1.185 1.088 -53.9
C1–H13 1.261 1.089 -77.3
C1–H14 1.172 1.089 -47.9
C4–H15 1.173 1.090 -48.6
C4–H16 1.141 1.090 -38.5
C5–H17 1.219 1.095 -67.0
O6–H18 0.967 0.973 3.5
C7–H19 1.025 1.091 63.7
O8–H20 1.049 0.968 -54.3
C10–H21 1.215 1.089 -66.3
C10–H22 1.168 1.086 -58.0
C10–H23 0.872 1.086 320.6

# CN(C)CC[C@H](Cl)CF

Energy above the relaxed shape: 37.6 kcal/mol

atom x y z Fx Fy Fz
C1 0.095 0.849 2.464 68.7 -28.7 87.3
N2 -0.066 0.067 1.311 -26.8 -3.9 -28.8
C3 -1.069 -1.021 1.560 27.5 6.8 -39.1
C4 -0.496 1.020 0.203 -15.6 -111.5 53.0
C5 -0.480 0.273 -1.040 52.9 30.7 -119.1
C6 1.046 -0.238 -1.464 -50.8 44.9 23.7
Cl7 2.019 1.275 -1.600 4.5 -12.2 1.6
C8 1.119 -1.035 -2.710 -55.8 67.1 -30.4
F9 0.433 -0.229 -3.802 34.7 -36.8 41.0
H10 -0.785 1.309 2.880 -16.3 11.9 -1.4
H11 0.470 0.113 3.351 -17.8 37.3 -41.4
H12 0.943 1.596 2.384 -26.0 -16.0 -4.4
H13 -1.160 -1.667 0.647 -2.2 17.0 18.9
H14 -0.746 -1.670 2.349 11.4 -3.7 11.2
H15 -2.017 -0.620 1.850 -21.0 7.3 0.4
H16 -1.471 1.356 0.381 -40.3 16.1 10.5
H17 0.142 1.799 0.267 49.3 56.2 -6.9
H18 -1.143 -0.578 -1.205 -4.3 7.6 10.7
H19 -0.716 1.121 -1.851 5.8 -50.6 27.6
H20 1.408 -0.829 -0.637 9.0 -0.8 6.8
H21 0.451 -1.847 -2.557 -0.3 -27.0 -7.8
H22 2.126 -1.195 -3.000 13.6 -11.7 -13.4

Bond to hydrogen, length, relaxed length, force on H away from its neighbour:
C1–H10 1.077 1.102 17.9
C1–H11 1.212 1.089 -58.5
C1–H12 1.133 1.089 -29.7
C3–H13 1.122 1.087 -25.0
C3–H14 1.071 1.089 13.9
C3–H15 1.069 1.102 21.5
C4–H16 1.047 1.103 44.5
C4–H17 1.009 1.089 74.1
C5–H18 1.091 1.093 -4.9
C5–H19 1.197 1.090 -55.7
C6–H20 1.079 1.089 8.7
C8–H21 1.063 1.091 19.7
C8–H22 1.060 1.088 18.4

# O=C(O)[C@H]1C[C@H]1B(O)O

Energy above the relaxed shape: 8.1 kcal/mol

atom x y z Fx Fy Fz
O1 1.979 0.937 1.863 -7.6 0.5 -0.4
C2 1.265 0.760 0.910 28.6 -6.2 -17.4
O3 1.749 0.458 -0.317 12.3 -1.1 -3.0
C4 -0.170 0.786 0.838 -50.4 38.1 128.0
C5 -0.969 1.219 -0.307 -2.0 6.1 -30.3
C6 -1.005 -0.212 0.132 -3.7 -20.5 -20.3
B7 -0.299 -1.377 -0.665 -3.9 -0.7 -4.4
O8 0.242 -2.451 -0.026 0.2 0.9 0.6
O9 -0.266 -1.424 -2.021 1.3 -1.1 -0.6
H10 2.706 0.383 -0.224 1.1 -0.3 -1.9
H11 -0.600 1.120 1.891 22.7 -16.5 -52.4
H12 -0.371 1.469 -1.171 -4.3 -1.4 -5.4
H13 -1.843 1.832 -0.152 2.7 1.4 3.7
H14 -1.916 -0.503 0.644 3.2 1.0 3.7
H15 0.202 -2.376 0.927 0.0 -0.2 -0.2
H16 -0.662 -0.650 -2.419 -0.2 0.1 0.3

Bond to hydrogen, length, relaxed length, force on H away from its neighbour:
O3–H10 0.964 0.964 0.9
C4–H11 1.185 1.078 -59.4
C5–H12 1.080 1.080 1.6
C5–H13 1.079 1.079 -0.9
C6–H14 1.085 1.085 -1.2
O8–H15 0.957 0.957 -0.2
O9–H16 0.956 0.956 0.0

# C/C(=C\c1ccc(C)cc1)CC(=O)O

Energy above the relaxed shape: 14.3 kcal/mol

atom x y z Fx Fy Fz
C1 0.185 2.274 -0.015 24.0 6.7 29.5
C2 0.529 1.424 -1.180 -11.5 -34.3 -7.9
C3 0.505 0.063 -1.168 -11.3 49.9 64.9
C4 0.216 -0.802 -0.002 -13.2 17.7 -4.6
C5 0.961 -1.915 0.255 21.5 -46.1 23.6
C6 0.697 -2.795 1.396 23.9 47.0 -65.3
C7 -0.321 -2.512 2.241 -32.1 32.6 -18.7
C8 -0.609 -3.377 3.377 -21.2 -23.5 39.6
C9 -1.155 -1.378 1.931 14.2 -14.8 2.6
C10 -0.871 -0.558 0.842 -18.0 -9.2 28.5
C11 0.855 2.121 -2.473 -47.4 -6.6 23.2
C12 -0.323 2.867 -3.024 -27.6 21.1 -1.4
O13 -1.452 2.909 -2.590 13.6 -8.6 -0.5
O14 0.009 3.598 -4.116 49.8 -27.9 14.5
H15 0.286 1.775 0.962 -2.9 -4.0 -12.6
H16 0.894 3.099 0.060 2.7 4.5 -4.8
H17 -0.781 2.737 -0.035 -15.3 0.9 -8.4
H18 0.768 -0.451 -1.999 20.4 -31.6 -61.6
H19 1.802 -2.144 -0.419 -10.0 -0.5 10.5
H20 1.345 -3.629 1.516 6.8 -13.8 5.5
H21 -0.177 -2.942 4.301 -6.8 -8.3 -7.9
H22 -1.711 -3.497 3.538 19.7 5.0 -0.9
H23 -0.212 -4.402 3.256 -0.3 13.4 0.4
H24 -2.039 -1.191 2.557 11.2 -0.1 -7.8
H25 -1.557 0.252 0.675 -0.1 6.6 -7.1
H26 1.119 1.435 -3.220 16.1 -22.9 -23.5
H27 1.602 2.836 -2.347 35.6 26.0 3.3
H28 -0.762 4.012 -4.424 -41.5 20.9 -13.1

Bond to hydrogen, length, relaxed length, force on H away from its neighbour:
C1–H15 1.102 1.086 -9.6
C1–H16 1.090 1.093 4.8
C1–H17 1.071 1.090 14.3
C3–H18 1.012 1.085 71.9
C5–H19 1.102 1.083 -14.0
C6–H20 1.063 1.083 15.6
C8–H21 1.109 1.090 -12.5
C8–H22 1.120 1.089 -20.0
C8–H23 1.106 1.089 -12.6
C9–H24 1.099 1.084 -13.5
C10–H25 1.075 1.081 6.1
C11–H26 1.048 1.091 35.8
C11–H27 1.042 1.093 43.8
O14–H28 0.928 0.966 48.2